# Calculated conformers (gas phase, atoms numbered as in the SMILES, hydrogens last, machine-learned potential, ±0.004 eV)

## COC(=O)[C@]12CCC[C@H]1CCOC2

conformer	shape	ΔE (eV)
1	C1-O2-C3-O4 1°; O2-C3-C5-C6 -68°; C3 on C5 axial; C6 on C5 equatorial; C8 on C9 axial	0.000
2	C1-O2-C3-O4 -1°; O2-C3-C5-C6 108°; C3 on C5 axial; C6 on C5 equatorial; C8 on C9 axial	0.042
3	C1-O2-C3-O4 0°; O2-C3-C5-C6 -71°	0.113
4	C1-O2-C3-O4 0°; O2-C3-C5-C6 52°	0.117
5	C1-O2-C3-O4 2°; O2-C3-C5-C6 -64°	0.124

## COC(=O)[C@]12CCC[C@H]1OC[C@H]2Cc1ccc(C(F)(F)F)nc1

conformer	shape	ΔE (eV)
1	C1-O2-C3-O4 -2°; O2-C3-C5-C6 180°; C11-C12-C13-C14 178°; C12-C13-C14-C15 -115°; C16-C17-C18-F19 -119°	0.000
2	C1-O2-C3-O4 -2°; O2-C3-C5-C6 -170°; C11-C12-C13-C14 -180°; C12-C13-C14-C15 -95°; C16-C17-C18-F19 -124°	0.000
3	C1-O2-C3-O4 2°; O2-C3-C5-C6 -7°; C11-C12-C13-C14 172°; C12-C13-C14-C15 -121°; C16-C17-C18-F19 -2°	0.027
4	C1-O2-C3-O4 2°; O2-C3-C5-C6 -5°; C11-C12-C13-C14 178°; C12-C13-C14-C15 68°; C16-C17-C18-F19 -115°	0.037
5	C1-O2-C3-O4 -1°; O2-C3-C5-C6 59°; C11-C12-C13-C14 -75°; C12-C13-C14-C15 -76°; C16-C17-C18-F19 -1°	0.052

## COC(=O)[C@]12CCC[C@H]1OC[C@@H]2Cc1ccc(C(F)(F)F)nc1

conformer	shape	ΔE (eV)
1	C1-O2-C3-O4 1°; O2-C3-C5-C6 3°; C11-C12-C13-C14 -172°; C12-C13-C14-C15 -63°; C16-C17-C18-F19 120°	0.000
2	C1-O2-C3-O4 0°; O2-C3-C5-C6 15°; C11-C12-C13-C14 -176°; C12-C13-C14-C15 107°; C16-C17-C18-F19 -5°	0.021
3	C1-O2-C3-O4 1°; O2-C3-C5-C6 -28°; C11-C12-C13-C14 64°; C12-C13-C14-C15 -97°; C16-C17-C18-F19 0°	0.029
4	C1-O2-C3-O4 0°; O2-C3-C5-C6 169°; C11-C12-C13-C14 169°; C12-C13-C14-C15 -68°; C16-C17-C18-F19 123°	0.047
5	C1-O2-C3-O4 -1°; O2-C3-C5-C6 -56°; C11-C12-C13-C14 169°; C12-C13-C14-C15 -59°; C16-C17-C18-F19 -4°	0.061

## COC(=O)[C@]12CCC[C@@H]1OC[C@@H]2Cc1ccc(C(F)(F)F)nc1

conformer	shape	ΔE (eV)
1	C1-O2-C3-O4 0°; O2-C3-C5-C6 10°; C11-C12-C13-C14 -168°; C12-C13-C14-C15 -72°; C16-C17-C18-F19 -117°	0.000
2	C1-O2-C3-O4 3°; O2-C3-C5-C6 -175°; C11-C12-C13-C14 -176°; C12-C13-C14-C15 99°; C16-C17-C18-F19 0°	0.022
3	C1-O2-C3-O4 2°; O2-C3-C5-C6 -178°; C11-C12-C13-C14 175°; C12-C13-C14-C15 -86°; C16-C17-C18-F19 -117°	0.045
4	C1-O2-C3-O4 -2°; O2-C3-C5-C6 11°; C11-C12-C13-C14 64°; C12-C13-C14-C15 78°; C16-C17-C18-F19 122°	0.085

## COC(=O)[C@]12CCCC[C@@]1(NC(=O)CO)NCCC2

conformer	shape	ΔE (eV)
1	C1-O2-C3-O4 0°; O2-C3-C5-C6 -37°; C9-C10-N11-C12 71°; C10-N11-C12-O13 9°; N11-C12-C14-O15 177°; C3 on C5 axial; C19 on C5 equatorial; N11 on C10 equatorial; N16 on C10 axial; C3 on C5 equatorial; C6 on C5 axial; C9 on C10 equatorial; N11 on C10 axial; hydrogen bond N11-H···O4 1.92 Å; hydrogen bond O15-H···O13 1.97 Å; hydrogen bond N16-H···O13 2.18 Å	0.000
2	C1-O2-C3-O4 0°; O2-C3-C5-C6 -45°; C9-C10-N11-C12 72°; C10-N11-C12-O13 9°; N11-C12-C14-O15 -4°; C3 on C5 axial; C19 on C5 equatorial; N11 on C10 equatorial; N16 on C10 axial; C3 on C5 equatorial; C6 on C5 axial; C9 on C10 equatorial; N11 on C10 axial; hydrogen bond N11-H···O4 2.00 Å; hydrogen bond N16-H···O13 2.14 Å	0.093

## COC(=O)[C@]12CCCC[C@]1(O)CO[C@H]([C@H](O)n1nnnc1Cl)C2

conformer	shape	ΔE (eV)
1	C1-O2-C3-O4 -3°; O2-C3-C5-C6 -77°; C9-C10-O11-H35 -46°; O13-C14-C15-O16 54°; C14-C15-O16-H40 -39°; hydrogen bond O16-H···O13 2.15 Å	0.000
2	C1-O2-C3-O4 -1°; O2-C3-C5-C6 -78°; C9-C10-O11-H35 -45°; O13-C14-C15-O16 55°; C14-C15-O16-H40 -48°; hydrogen bond O16-H···O13 2.23 Å	0.023
3	C1-O2-C3-O4 -1°; O2-C3-C5-C6 -79°; C9-C10-O11-H35 44°; O13-C14-C15-O16 54°; C14-C15-O16-H40 -48°; hydrogen bond O16-H···O13 2.22 Å	0.033
4	C1-O2-C3-O4 2°; O2-C3-C5-C6 -87°; C9-C10-O11-H35 -47°; O13-C14-C15-O16 179°; C14-C15-O16-H40 -64°	0.096